## Calculated isomers (isolated molecules, 298.15 K)

### C15H16O (±0.011 eV)

isomer,enthalpy above the lowest of these (eV)
C=C/C=C(/Cc1ccccc1)C(=O)C1CC1,0.068
C=C/C=C(\Cc1ccccc1)C(=O)C1CC1,0.000

### C16H24 (±0.011 eV)

isomer,enthalpy above the lowest of these (eV)
CC(C)[C@@H]1C[C@@H](C)CC[C@@H]1c1ccccc1,0.199
CC(C)[C@@H]1C[C@H](C)CC[C@@H]1c1ccccc1,0.175
CC(C)[C@@H]1C[C@@H](C)CC[C@H]1c1ccccc1,0.082
CC(C)[C@@H]1C[C@H](C)CC[C@H]1c1ccccc1,0.000

### C4H5ClN2O2 (±0.018 eV)

isomer,enthalpy above the lowest of these (eV)
N#CC[C@@H](Cl)C[N+](=O)[O-],4.173
CCOc1nonc1Cl,4.152
OCCc1nc(Cl)no1,2.583
OCCc1nnc(Cl)o1,2.363
N#CC[C@@H](NCl)C(=O)O,2.156
N#CCOC(=O)[C@@H](N)Cl,1.595
NC(=O)/C=N/C(=O)CCl,1.319
N#CCNC(=O)OCCl,1.268
N#CCOC(=O)NCCl,1.262
N#C[C@@](N)(CCl)C(=O)O,1.222
N#CCN(CCl)C(=O)O,0.988
O=C1NC(=O)[C@@H](CCl)N1,0.000

### C4H7NO4 (±0.008 eV)

isomer,enthalpy above the lowest of these (eV)
NC(=O)[C@@H](O)[C@H](O)C=O,0.054
NC(=O)[C@@H](O)[C@@H](O)C=O,0.000

### C3H9BO4 (±0.008 eV)

isomer,enthalpy above the lowest of these (eV)
C[C@@H](O)[C@H](O)B(O)O,0.009
C[C@@H](O)[C@@H](O)B(O)O,0.000

### C20H18N2OS (±0.015 eV)

isomer,enthalpy above the lowest of these (eV)
C#C[C@@H]1CCc2c1ccc(/C=C(\C(C)=O)c1cnccn1)c2SC,0.033
C#C[C@@H]1CCc2c1ccc(/C=C(/C(C)=O)c1cnccn1)c2SC,0.000